# Acidities of C[Si](C)(C)C(O)Cc1ccncc1 (computed, gas phase, 298.15 K, ±2 kJ/mol)

ion formed,atom,deprotonation enthalpy (kJ/mol)
C[Si](C)(C)C([O-])Cc1ccncc1,O,1512